Bonds broken and formed (calculated, gas phase, 298.15 K, bond dissociation enthalpies in kcal/mol, from a machine-learned potential, ±0.4 kcal/mol)

OCC1CN1Cl + hydrogen bromide (Br) -> OCC1CN1Br + hydrogen chloride (Cl); broken N-Cl in OCC1CN1Cl 57.1, Br-H in hydrogen bromide (Br) 87.2; formed N-Br in OCC1CN1Br 47.1, Cl-H in hydrogen chloride (Cl) 103.0; ΔH 144.3 - 150.1 = -5.8 kcal/mol